Car of single atoms of B and N, B22N4, calculated

Start (Å):
B (-5.00, -0.02, -0.04); B (-3.57, 0.07, 0.10); B (-2.05, -0.01, 0.14); B (-0.64, -0.18, 0.08); B (0.84, -0.06, -0.00); B (2.29, 0.03, -0.01); B (3.87, 0.07, 0.02); B (4.92, 0.30, 0.02); B (5.00, 1.81, 0.10); B (3.75, 2.09, -0.04); B (2.39, 2.21, -0.01); B (1.75, 3.49, 0.03); B (0.68, 3.96, -0.06); B (-0.88, 3.85, 0.00); B (-2.18, 3.61, -0.07); B (-2.88, 2.41, -0.03); B (-3.91, 2.03, -0.10); B (-5.01, 1.41, -0.01); N (-1.70, -1.52, -0.02); N (-4.39, -1.55, 0.09); N (-3.76, -2.88, -0.06); N (-2.33, -2.66, -0.06); B (4.51, -1.50, 0.09); B (1.62, -1.50, -0.01); B (2.30, -2.69, -0.02); B (3.67, -2.70, -0.08)

Relaxed: B22N4
Energy released: 3989 kJ/mol, ±2%

Relaxed positions (Å):
B -4.54 -0.04 -0.23
B -3.23 2.39 0.16
B -2.12 1.19 -0.15
B -0.82 0.21 0.02
B 0.60 -0.46 0.48
B 2.27 -0.76 0.59
B 4.09 -1.26 0.72
B 5.84 -1.09 0.42
B 4.96 -0.01 -0.22
B 3.44 0.19 -0.19
B 1.86 0.58 -0.28
B 1.31 1.96 -0.86
B 0.44 3.19 -1.14
B -0.93 3.79 -0.83
B -2.40 3.96 -0.28
B -3.80 3.99 0.38
B -4.73 2.87 0.85
B -4.67 1.38 0.53
N -1.82 0.05 -0.93
N -4.13 -0.93 -1.02
N -3.30 -1.31 -2.00
N -2.14 -0.83 -1.99
B 5.40 -2.29 1.30
B 1.12 -1.72 1.35
B 2.55 -2.25 1.61
B 4.01 -2.72 1.77

---

Fish of single atoms of C, C15

Start (Å):
C 3.77 0.04 -0.08
C 2.54 0.60 -0.02
C 1.39 1.23 -0.02
C 0.30 1.78 -0.06
C -0.75 0.87 -0.09
C -1.84 0.30 0.10
C -2.80 -0.66 -0.10
C -3.73 -1.33 0.08
C -3.84 -0.03 -0.03
C -3.88 1.25 -0.09
C -2.87 0.64 -0.06
C -0.86 -1.19 0.00
C 0.25 -1.82 -0.03
C 1.38 -1.23 0.13
C 2.64 -0.57 0.10

Relaxed: C15
Energy released: 675 kcal/mol, ±2%

Relaxed positions (Å):
C (3.44, -0.87, -0.20); C (2.82, 0.33, -0.16); C (2.02, 1.29, -0.11); C (0.69, 1.46, -0.05); C (-0.54, 1.44, 0.01); C (-1.87, 1.05, 0.06); C (-2.18, -0.42, 0.06); C (-3.55, -0.73, 0.11); C (-4.46, 0.14, 0.17); C (-4.18, 1.46, 0.17); C (-3.00, 1.89, 0.13); C (-1.13, -1.33, -0.00); C (-0.02, -1.85, -0.06); C (1.26, -2.26, -0.12); C (2.39, -1.71, -0.16)

---

Table of single atoms of C, Cl and Mg, C10Cl6Mg6

Start (Å):
Cl -4.86 -3.32 -0.01
C -2.39 -3.27 -0.01
Mg -0.25 -3.26 -0.07
C 2.17 -3.14 -0.00
C 4.41 -3.24 -0.04
Cl 4.85 -1.43 -0.18
Mg 4.82 0.91 -0.03
C 4.89 3.25 -0.02
Mg 2.52 3.28 -0.05
Cl 0.09 3.24 -0.11
Cl -2.07 3.24 -0.04
C -4.28 3.18 -0.09
C -4.89 1.43 0.14
Mg -4.83 -0.90 0.05
C -4.85 -3.26 -2.43
C -4.79 -3.26 -4.72
C -4.87 3.20 -2.40
Mg -4.87 3.31 -4.77
Cl 4.85 -3.21 -2.43
Cl 4.74 -3.21 -4.75
Mg 4.78 3.38 -2.44
C 4.79 3.23 -4.86

Relaxed: C10Cl6Mg6
Energy released: 4949 kJ/mol, ±2%

---

Wheel of single atoms of Cl, Na and O, Na12Cl8O6

Start (Å):
Cl 6.14 2.17 -0.10
O 4.85 4.11 -0.00
Cl 3.39 5.77 -0.15
Cl 1.07 6.37 -0.10
O -1.16 6.40 0.04
Na -3.28 5.84 -0.07
O -4.95 4.13 0.06
Na -6.10 2.29 -0.05
Na -6.68 0.06 -0.07
O -6.11 -2.14 0.04
Cl -4.95 -4.19 0.03
O -3.43 -5.70 -0.03
O -1.10 -6.38 0.08
Na 1.14 -6.42 -0.06
Na 3.32 -5.83 0.13
Cl 4.90 -4.16 -0.08
Na 6.04 -2.16 0.06
Na -4.43 -0.03 0.10
Na -2.18 0.06 -0.02
Na 0.01 0.05 -0.06
Cl 2.20 0.01 0.09
Na 4.35 0.04 -0.00
Na 0.02 -4.47 0.07
Cl 0.06 -2.18 0.05
Cl 0.10 2.28 0.10
Na -0.06 4.42 -0.02

Relaxed: Na12Cl8O6
Energy released: 3050 kJ/mol, ±2%

Relaxed positions (Å):
Cl (6.04, -1.09, 1.71); O (2.79, 2.19, 0.56); Cl (3.85, 2.56, -0.71); Cl (-0.72, 5.71, 1.47); O (-0.51, 4.07, 1.83); Na (-1.99, 3.44, 0.26); O (-3.36, 1.94, -0.49); Na (-5.41, 2.30, -0.80); Na (-5.85, -1.77, -0.21); O (-6.10, 0.36, 0.01); Cl (-4.13, -2.90, 1.66); O (-3.69, -1.91, 0.36); O (-0.12, -4.14, -0.31); Na (1.41, -5.59, 0.21); Na (1.42, -2.84, -1.44); Cl (3.44, -4.65, -0.97); Na (4.63, -2.73, 0.41); Na (-3.90, 0.37, 0.86); Na (-1.94, 1.33, -1.97); Na (1.45, 0.89, -0.86); Cl (2.39, -1.27, 0.43); Na (4.13, 0.58, 1.39); Na (-1.64, -2.52, -0.32); Cl (-0.41, -0.90, -2.04); Cl (0.06, 3.02, -1.60); Na (1.33, 3.92, 0.60)